## Conformers of CC(C)S[C@](/C=N\c1ncns1)([C@@H](Br)Oc1nnno1)N(C)C (computed, gas phase, atoms numbered as in the SMILES, hydrogens last, ±0.4 kJ/mol)

| conformer | shape | energy above the lowest (kJ/mol) |
| --- | --- | --- |
| 1 | C1-C2-S4-C5 95°; C2-S4-C5-C6 66°; S4-C5-C6-N7 -109°; C6-N7-C8-N9 56°; S4-C5-C13-Br14 178° | 0.00 |
| 2 | C1-C2-S4-C5 -130°; C2-S4-C5-C6 -37°; S4-C5-C6-N7 164°; C6-N7-C8-N9 67°; S4-C5-C13-Br14 -37° | 2.20 |
| 3 | C1-C2-S4-C5 -115°; C2-S4-C5-C6 -167°; S4-C5-C6-N7 -40°; C6-N7-C8-N9 -59°; S4-C5-C13-Br14 157° | 6.16 |
| 4 | C1-C2-S4-C5 110°; C2-S4-C5-C6 -35°; S4-C5-C6-N7 144°; C6-N7-C8-N9 78°; S4-C5-C13-Br14 -177° | 14.73 |
| 5 | C1-C2-S4-C5 -117°; C2-S4-C5-C6 61°; S4-C5-C6-N7 -114°; C6-N7-C8-N9 64°; S4-C5-C13-Br14 -173° | 19.74 |